Geometry (calculated, isolated molecules, Å, at the energy minimum)

15
C4H6FNO3
C 0.4587 1.0530 1.0923
H 1.1692 1.3816 -0.9118
F 0.2390 2.4185 0.9826
H -2.0664 -0.6728 0.2027
H -0.3095 -0.2708 -1.8444
H -1.7771 0.9884 -0.3766
C -1.3194 0.1021 0.0659
O 1.0073 -2.1308 0.2439
H 1.1034 0.9055 1.9521
H 1.9165 -0.0215 -0.1266
O -0.7410 0.4089 1.3287
C -0.1277 -0.3342 -0.7774
N 0.1109 -1.8014 -0.5128
C 0.9961 0.5394 -0.2470
O -0.6601 -2.5658 -1.0716

Structure: O=[N+]([O-])[C@H]1CO[C@H](F)C1